**Reaction enthalpies from bond strengths (calculated, isolated molecules, 298.15 K, bond dissociation enthalpies in kcal/mol, machine-learned potential, ±0.5 kcal/mol)**

CCC(=S)CCC(C)=O + Cl → CC(=O)CCC(=S)CCCl + [H][H]
Broken: C-H in CCC(=S)CCC(C)=O 102.1, Cl-H in Cl 103.0
Formed: C-Cl in CC(=O)CCC(=S)CCCl 83.7, H-H in [H][H] 104.1
ΔH = 205.1 - 187.8 = 17.3 kcal/mol